## Tautomeric equilibria, calculated (gas phase, 298.15 K, from a machine-learned potential, ±0.3 kcal/mol)

{"tautomer_a": "NC(=O)C1=CN1", "tautomer_b": "NC(=O)C1C=N1", "delta_h_a_to_b_kcal_per_mol": -33.4, "delta_g_a_to_b_kcal_per_mol": -32.6}
{"tautomer_a": "N=C(O)C1C=N1", "tautomer_b": "NC(=O)C1C=N1", "delta_h_a_to_b_kcal_per_mol": -12.0, "delta_g_a_to_b_kcal_per_mol": -12.1}
{"tautomer_a": "N=C(O)C1=CN1", "tautomer_b": "NC(=O)C1C=N1", "delta_h_a_to_b_kcal_per_mol": -44.7, "delta_g_a_to_b_kcal_per_mol": -44.3}
{"tautomer_a": "NC(O)=C1C=N1", "tautomer_b": "NC(=O)C1C=N1", "delta_h_a_to_b_kcal_per_mol": -40.6, "delta_g_a_to_b_kcal_per_mol": -40.1}
{"tautomer_a": "C=C(O)OC1CCC(S)C1", "tautomer_b": "CC(=O)OC1CCC(S)C1", "delta_h_a_to_b_kcal_per_mol": -25.9, "delta_g_a_to_b_kcal_per_mol": -26.7}
{"tautomer_a": "CC(C)CC=CC=CO", "tautomer_b": "CC(C)CC=CCC=O", "delta_h_a_to_b_kcal_per_mol": -3.8, "delta_g_a_to_b_kcal_per_mol": -4.2}